## Computed conformers of C#CC(=O)C[C@@](CCl)(Oc1snnc1C#N)C(=O)OC (gas phase, atoms numbered as in the SMILES, hydrogens last, machine-learned potential, ±0.1 kcal/mol)

conformer	shape	relative energy (kcal/mol)
1	C2-C3-C5-C6 179°; C3-C5-C6-C7 66°; C5-C6-C7-Cl8 59°; C5-C6-O9-C10 -176°; C6-O9-C10-S11 88°	0.00
2	C2-C3-C5-C6 162°; C3-C5-C6-C7 164°; C5-C6-C7-Cl8 54°; C5-C6-O9-C10 55°; C6-O9-C10-S11 85°	0.48
3	C2-C3-C5-C6 -175°; C3-C5-C6-C7 67°; C5-C6-C7-Cl8 58°; C5-C6-O9-C10 177°; C6-O9-C10-S11 -15°	1.88
4	C2-C3-C5-C6 -171°; C3-C5-C6-C7 65°; C5-C6-C7-Cl8 52°; C5-C6-O9-C10 41°; C6-O9-C10-S11 46°	2.06